Calculated enthalpies of homolysis (gas phase, 298.15 K, some bonds left out, ±2 kJ/mol):

**C=CC(N)C(=O)OCNC(C)=O**

bond,radicals formed,enthalpy of homolysis (kJ/mol)
C-N,C=C[CH]C(=O)OCNC(C)=O + [NH2],281.7
C-H,C=C[C](N)C(=O)OCNC(C)=O + [H],290.4
C-C,C=C[CH]N + CC(=O)NCO[C]=O,298.8
C-C,[CH]=C + CC(=O)NCOC(=O)[CH]N,334.7
C-C,C=CC(N)C(=O)OCN[C]=O + [CH3],378.3
C-H,[CH2]C(=O)NCOC(=O)C(N)C=C + [H],410.2
C-N,C=CC(N)C(=O)OC[NH] + C[C]=O,412.8
C-H,C=CC(N)C(=O)O[CH]NC(C)=O + [H],414.3
C-N,[CH2]OC(=O)C(N)C=C + CC([NH])=O,417.1
C-O,C=CC(N)[C]=O + CC(=O)NC[O],419.2
N-H,C=CC([NH])C(=O)OCNC(C)=O + [H],427.4
C-H,C=[C]C(N)C(=O)OCNC(C)=O + [H],462.1
C-H,[CH]=CC(N)C(=O)OCNC(C)=O + [H],466.6
N-H,C=CC(N)C(=O)OC[N]C(C)=O + [H],467.0

**C=CC(N)C(=O)OCOC**

bond,radicals formed,enthalpy of homolysis (kJ/mol)
C-N,C=C[CH]C(=O)OCOC + [NH2],281.3
C-C,C=C[CH]N + COCO[C]=O,290.1
C-H,C=C[C](N)C(=O)OCOC + [H],291.8
C-C,[CH]=C + COCOC(=O)[CH]N,338.0
C-O,C=CC(N)C(=O)OC[O] + [CH3],345.1
C-O,[CH2]OC(=O)C(N)C=C + C[O],373.8
C-O,C=CC(N)[C]=O + COC[O],400.4
C-H,[CH2]OCOC(=O)C(N)C=C + [H],409.4
C-H,C=CC(N)C(=O)O[CH]OC + [H],409.8
N-H,C=CC([NH])C(=O)OCOC + [H],423.8
C-H,C=[C]C(N)C(=O)OCOC + [H],457.2
C-H,[CH]=CC(N)C(=O)OCOC + [H],467.2

**C=CC(N)C(=O)OCOC(C)=O**

bond,radicals formed,enthalpy of homolysis (kJ/mol)
C-N,C=C[CH]C(=O)OCOC(C)=O + [NH2],285.6
C-C,C=C[CH]N + CC(=O)OCO[C]=O,297.3
C-H,C=C[C](N)C(=O)OCOC(C)=O + [H],298.4
C-C,[CH]=C + CC(=O)OCOC(=O)[CH]N,334.7
C-O,[CH2]OC(=O)C(N)C=C + CC([O])=O,377.8
C-C,C=CC(N)C(=O)OCO[C]=O + [CH3],397.0
C-O,C=CC(N)[C]=O + CC(=O)OC[O],400.4
C-O,C=CC(N)C(=O)OC[O] + C[C]=O,403.4
C-H,[CH2]C(=O)OCOC(=O)C(N)C=C + [H],416.1
C-H,C=CC(N)C(=O)O[CH]OC(C)=O + [H],421.9
N-H,C=CC([NH])C(=O)OCOC(C)=O + [H],431.2
C-H,C=[C]C(N)C(=O)OCOC(C)=O + [H],459.7
C-H,[CH]=CC(N)C(=O)OCOC(C)=O + [H],471.3

**C=CC(N)C(=O)OCS(C)(=O)=O**

bond,radicals formed,enthalpy of homolysis (kJ/mol)
C-N,C=C[CH]C(=O)OCS(C)(=O)=O + [NH2],285.1
C-S,[CH2]OC(=O)C(N)C=C + C[S](=O)=O,285.7
C-H,C=C[C](N)C(=O)OCS(C)(=O)=O + [H],294.0
C-S,C=CC(N)C(=O)OC[S](=O)=O + [CH3],302.5
C-C,C=C[CH]N + CS(=O)(=O)CO[C]=O,305.3
C-C,[CH]=C + CS(=O)(=O)COC(=O)[CH]N,334.3
C-O,C=CC(N)[C]=O + CS(=O)(=O)C[O],416.6
C-H,C=CC(N)C(=O)O[CH]S(C)(=O)=O + [H],417.5
N-H,C=CC([NH])C(=O)OCS(C)(=O)=O + [H],429.2
C-H,[CH2]S(=O)(=O)COC(=O)C(N)C=C + [H],437.7
C-H,C=[C]C(N)C(=O)OCS(C)(=O)=O + [H],462.1
C-H,[CH]=CC(N)C(=O)OCS(C)(=O)=O + [H],468.7

**C=CC(N)C(=O)OC[N+](=O)[O-]**

bond,radicals formed,enthalpy of homolysis (kJ/mol)
C-N,[CH2]OC(=O)C(N)C=C + O=[N+][O-],248.8
C-N,C=C[CH]C(=O)OC[N+](=O)[O-] + [NH2],287.7
C-H,C=C[C](N)C(=O)OC[N+](=O)[O-] + [H],290.2
C-C,C=C[CH]N + O=[C]OC[N+](=O)[O-],311.6
C-C,[CH]=C + N[CH]C(=O)OC[N+](=O)[O-],331.7
C-O,C=CC(N)[C]=O + [O]C[N+](=O)[O-],411.2
C-H,C=CC(N)C(=O)O[CH][N+](=O)[O-] + [H],418.0
N-H,C=CC([NH])C(=O)OC[N+](=O)[O-] + [H],430.0
C-H,C=[C]C(N)C(=O)OC[N+](=O)[O-] + [H],462.7
C-H,[CH]=CC(N)C(=O)OC[N+](=O)[O-] + [H],468.9

**C=CCOC(=O)C(C)N**

bond,radicals formed,enthalpy of homolysis (kJ/mol)
C-C,C=CCOC(=O)[CH]N + [CH3],298.6
C-H,C=CCOC(=O)[C](C)N + [H],331.2
C-N,C=CCOC(=O)[CH]C + [NH2],334.8
C-H,C=C[CH]OC(=O)C(C)N + [H],348.6
C-C,C=CCO[C]=O + C[CH]N,361.3
C-O,C=CC[O] + CC(N)[C]=O,416.0
C-C,[CH]=C + [CH2]OC(=O)C(C)N,416.6
N-H,C=CCOC(=O)C(C)[NH] + [H],424.0
C-H,[CH2]C(N)C(=O)OCC=C + [H],428.8
C-H,C=[C]COC(=O)C(C)N + [H],459.0
C-H,[CH]=CCOC(=O)C(C)N + [H],466.2

**C=CCOC(=O)C(N)Br**

bond,radicals formed,enthalpy of homolysis (kJ/mol)
C-Br,C=CCOC(=O)[CH]N + [Br],224.9
C-O,[CH2]C=C + NC(Br)C([O])=O,324.3
C-H,C=C[CH]OC(=O)C(N)Br + [H],351.4
C-N,C=CCOC(=O)[CH]Br + [NH2],358.1
C-H,C=CCOC(=O)[C](N)Br + [H],367.4
C-C,C=CCO[C]=O + N[CH]Br,371.4
C-C,[CH]=C + [CH2]OC(=O)C(N)Br,418.9
C-O,C=CC[O] + NC(Br)[C]=O,426.3
N-H,C=CCOC(=O)C([NH])Br + [H],438.0
C-H,C=[C]COC(=O)C(N)Br + [H],460.5
C-H,[CH]=CCOC(=O)C(N)Br + [H],468.5

**C=CCOC(=O)C(N)C#N**

bond,radicals formed,enthalpy of homolysis (kJ/mol)
C-C,C=CCO[C]=O + N#C[CH]N,305.7
C-H,C=CCOC(=O)[C](N)C#N + [H],308.1
C-N,C=CCOC(=O)[CH]C#N + [NH2],314.5
C-H,C=C[CH]OC(=O)C(N)C#N + [H],353.1
C-C,C=CCOC(=O)[CH]N + [C]#N,400.4
C-C,[CH]=C + [CH2]OC(=O)C(N)C#N,420.6
C-O,C=CC[O] + N#CC(N)[C]=O,424.1
N-H,C=CCOC(=O)C([NH])C#N + [H],432.8
C-H,C=[C]COC(=O)C(N)C#N + [H],460.8
C-H,[CH]=CCOC(=O)C(N)C#N + [H],466.5